Calculated positions (Å), a relaxed molecule. Atoms in the order of the SMILES, hydrogens last

N#CCCC[C@H](Br)C(N)=O

19
N#CCCC[C@H](Br)C(N)=O
N 2.86 -0.71 -2.19
C 2.02 -1.17 -1.55
C 0.94 -1.69 -0.70
C 0.85 -0.94 0.63
C 0.77 0.58 0.49
C -0.39 1.06 -0.38
Br -0.37 3.01 -0.43
C -1.72 0.49 0.09
N -2.38 1.17 1.05
O -2.07 -0.60 -0.33
H 1.13 -2.75 -0.53
H 0.00 -1.61 -1.24
H 1.73 -1.17 1.23
H -0.02 -1.33 1.16
H 1.69 0.96 0.06
H 0.67 1.02 1.48
H -0.26 0.75 -1.41
H -2.17 2.13 1.23
H -3.28 0.80 1.34

Bonds of each atom but hydrogen, with their lengths:
N1: C2 1.15
C2: N1 1.15, C3 1.47
C3: C2 1.47, C4 1.53, H11 1.09, H12 1.09
C4: C3 1.53, C5 1.53, H13 1.09, H14 1.09
C5: C4 1.53, C6 1.53, H15 1.08, H16 1.09
C6: C5 1.53, Br7 1.95, C8 1.52, H17 1.08
Br7: C6 1.95
C8: C6 1.52, N9 1.35, O10 1.22
N9: C8 1.35, H18 1.00, H19 1.02
O10: C8 1.22

Angles: N1–C2–C3 177°, C2–C3–C4 112°, C3–C4–C5 114°, C4–C5–C6 114°, C5–C6–Br7 109°, C5–C6–C8 112°, Br7–C6–C8 113°, C6–C8–N9 117°, C6–C8–O10 119°, N9–C8–O10 124°